Geometry, computed (isolated molecules, Å, at the energy minimum):

COC(=O)[C@]1(Nc2nc(B(O)O)cs2)SCC[C@H]1O, C9H13BN2O5S2

Rotational constants (GHz): 0.500, 0.229, 0.204

32
C9H13BN2O5S2
H 2.34 -0.71 1.35
H 4.08 -3.57 1.58
C 0.89 -3.51 -0.89
C 1.38 -2.51 -0.11
H -2.70 1.78 2.37
O 3.35 -3.68 0.97
H 2.89 1.29 -1.00
C -1.61 0.57 0.94
H -1.31 2.57 1.61
C 0.34 1.37 -0.43
H 2.25 2.92 -1.29
H -2.87 -0.72 1.68
O 0.92 1.37 -1.63
S -2.15 2.10 -1.22
C 2.25 1.89 -1.64
C -0.32 -1.42 -1.02
H 1.26 -4.52 -0.99
C -3.04 2.44 0.33
N 0.67 -1.32 -0.19
O -2.66 -0.38 0.81
B 2.61 -2.55 0.84
S -0.49 -2.97 -1.78
C -2.15 1.90 1.43
N -1.13 -0.36 -1.35
O 0.84 1.82 0.57
H -4.00 1.93 0.31
C -1.08 0.80 -0.49
O 2.95 -1.43 1.54
H -2.08 -0.61 -1.59
H 2.58 1.83 -2.67
H -0.81 0.18 1.56
H -3.20 3.51 0.40

COC(=O)[C@]1(O)[C@H](Cl)CC[C@H](OC(F)(F)F)[C@H]1NCCO, C11H17ClF3NO5

Rotational constants (GHz): 0.418, 0.214, 0.170

38
C11H17ClF3NO5
Cl 2.09 -1.46 2.09
C -0.09 0.03 0.08
C 1.23 0.67 0.55
H 4.46 -1.00 -1.19
H -0.05 1.42 -1.41
H 1.87 2.46 0.27
F -3.76 0.66 2.03
H 0.04 -1.05 0.03
C -0.80 -0.11 2.52
H -1.41 1.39 1.08
H 0.36 1.65 2.97
H 3.56 -0.41 -2.60
H -0.30 0.20 -3.26
H 2.52 0.83 2.25
O 1.03 2.07 0.56
H 0.43 -1.08 -2.29
H 0.78 0.25 3.95
C -0.42 -0.40 -2.35
C -1.18 0.32 1.11
O 3.21 1.26 -0.64
H 3.40 -2.12 -2.09
C 3.54 -1.10 -1.76
C -1.71 -1.18 -2.46
O -2.34 -0.43 0.69
F -4.47 -0.65 0.47
N -0.48 0.53 -1.23
C 0.49 0.57 2.95
C 1.63 0.27 1.98
H -2.70 0.38 -1.97
C 2.39 0.40 -0.41
O -2.81 -0.32 -2.63
F -3.60 1.26 -0.03
O 2.41 -0.82 -0.91
C -3.51 0.20 0.79
H -1.84 -1.80 -1.56
H -0.67 -1.19 2.52
H -1.68 -1.84 -3.32
H -1.60 0.13 3.21

COC(=O)[C@]1(O)[C@@H](Cl)CC[C@H](OC(F)(F)F)[C@@H]1NCCO, C11H17ClF3NO5

Rotational constants (GHz): 0.364, 0.210, 0.164

38
C11H17ClF3NO5
H -1.40 -0.51 -2.18
C -2.45 0.51 -0.60
H -2.62 2.67 -0.56
C -0.55 2.13 -0.48
H 4.02 1.08 0.76
C -1.99 -2.77 -1.64
H -0.12 -0.98 3.51
H -1.96 2.02 -2.07
H 2.42 -1.74 2.61
H 1.25 1.20 -2.74
H 0.60 -1.08 -0.96
O -1.98 -1.84 -0.69
O 2.74 1.37 -1.44
C -1.96 1.91 -0.98
H 3.67 2.81 0.64
C 3.35 1.87 1.08
C 1.85 1.35 -0.63
O 1.81 -1.09 2.97
C 0.50 -1.65 2.92
C -1.47 -0.54 -1.09
F -2.80 -2.46 -2.66
C -0.07 -0.33 -0.51
H -0.51 2.12 0.61
N -0.08 -0.39 0.94
F -2.42 -3.90 -1.11
H 0.49 -2.64 3.39
F -0.78 -2.99 -2.17
H 3.31 1.94 2.16
H -2.53 0.42 0.49
C 0.40 1.06 -1.02
Cl 0.03 3.75 -0.98
C -0.02 -1.74 1.51
H 0.73 0.10 1.30
H -3.43 0.32 -1.03
O 0.35 1.03 -2.43
O 2.00 1.58 0.67
H -1.01 -2.19 1.52
H 0.63 -2.40 0.91

COC(=O)[C@]1(O)[C@@H](Cl)CC[C@@H](OC(F)(F)F)[C@H]1NCCO, C11H17ClF3NO5

Rotational constants (GHz): 0.381, 0.221, 0.162

38
C11H17ClF3NO5
H 0.96 0.91 2.04
H 0.96 -1.26 2.37
H 0.40 -2.81 -3.48
C 0.42 1.90 -1.68
H 0.41 -1.52 -4.70
C 0.54 0.12 0.09
O -1.48 0.52 -1.10
H 1.88 2.55 0.54
O -1.24 -2.85 2.36
C 0.07 -3.13 1.88
C 0.81 -1.88 1.47
O 1.57 -0.72 -2.48
F -2.56 1.39 3.06
C 0.40 -0.50 -2.28
H 1.79 -2.15 1.08
H -0.08 -3.77 1.01
H -1.10 -2.42 -4.37
H -0.97 2.99 -0.48
C 0.11 2.95 -0.62
H 0.44 3.92 -0.97
C 0.37 1.20 1.17
C -1.26 1.28 2.87
F -0.83 0.18 3.52
H 1.50 1.84 -1.86
O -0.60 -1.08 -2.94
H -0.92 -1.15 0.67
H 1.62 0.05 -0.10
C 0.80 2.57 0.68
O -1.02 1.23 1.56
F -0.66 2.32 3.47
C -0.09 0.52 -1.26
N 0.06 -1.19 0.43
H -1.87 0.31 -1.95
H -1.15 -2.28 3.13
C -0.19 -2.02 -3.94
Cl -0.31 2.36 -3.25
H 0.65 -3.68 2.62
H 0.59 3.31 1.45

COC(=O)[C@]1(O)CC[C@H](NN)c2c(C)cncc21, C12H17N3O3

Rotational constants (GHz): 0.575, 0.360, 0.286

35
C12H17N3O3
C 0.85 -0.66 0.07
H -2.57 -3.07 0.09
O 1.82 1.97 0.86
N -2.36 0.43 0.10
H 2.13 3.28 2.36
C 2.73 2.80 1.59
H -2.19 -1.17 -1.18
H 2.80 -1.04 0.88
H -2.95 -1.80 1.25
H -0.14 1.93 -0.69
H 0.65 1.86 -2.26
O 2.06 -0.22 -1.95
C -0.86 -2.10 0.95
H -0.12 -3.48 2.42
H -4.23 0.43 -0.54
N -3.46 1.08 -0.53
H -1.62 0.92 -2.51
H 2.97 0.07 -1.89
H -2.35 -3.37 1.81
C 1.37 0.41 -0.88
N 1.42 -2.31 1.73
C -0.49 -1.06 0.08
C 1.75 -1.32 0.90
C -0.87 0.35 -1.95
C 2.37 1.30 -0.15
C -2.26 -2.61 1.03
O 3.53 1.38 -0.48
H 3.51 2.18 2.04
H -0.46 -0.38 -2.65
C 0.14 -2.67 1.74
H -3.25 1.34 -1.48
C -1.53 -0.39 -0.79
C 0.24 1.25 -1.45
H 3.18 3.53 0.94
H -1.80 1.15 0.54

COC(=O)[C@]1(O)CCC[C@@H]2C[C@](C=O)(C(F)(F)F)CC[C@H]21, C14H19F3O4

Rotational constants (GHz): 0.547, 0.188, 0.170

40
C14H19F3O4
C -0.03 0.01 -0.32
H -0.00 3.80 -1.40
H -2.78 0.12 -1.70
O -2.23 0.62 -1.08
H 0.04 -2.71 1.82
C -0.88 -0.58 -2.61
H -1.04 1.22 1.12
C -0.85 -0.66 3.24
H -1.53 -1.20 0.60
C 0.39 -1.86 -4.08
H -1.40 3.04 -0.67
H -1.02 2.09 -2.91
F 1.64 -0.25 4.52
H -0.51 -2.09 -0.51
H 1.90 0.63 1.60
C 0.40 -1.77 1.40
H 0.99 -0.11 -0.70
C -0.38 1.80 -2.07
H 0.63 1.65 -2.46
H 1.51 2.33 -0.11
H -0.08 -2.79 -3.77
F 2.74 -1.27 2.98
C -0.02 1.09 0.76
O -1.45 0.36 3.49
H 1.41 -1.95 1.01
H 0.44 3.18 0.99
O -1.89 -1.05 -3.08
H 0.80 1.41 2.72
O 0.35 -0.90 -3.02
C 0.47 2.43 0.20
C -0.50 -1.31 0.26
C 0.49 -0.70 2.50
H 1.45 -2.02 -4.29
H -1.26 -1.64 3.53
C -0.38 2.87 -0.99
C -0.89 0.47 -1.51
H -0.12 -1.47 -4.96
C 1.53 -1.14 3.52
F 1.21 -2.32 4.08
C 0.86 0.67 1.93